Bonds broken and formed, calculated (gas phase, 298.15 K, bond dissociation enthalpies in kcal/mol, ±0.5 kcal/mol)

ClCCc1ccccc1 + Cl → ClCCc1cccc(Cl)c1 + [H][H]: ΔH 14.8 kcal/mol
  broken: C-H in ClCCc1ccccc1 112.7, Cl-H in Cl 103.0
  formed: C-Cl in ClCCc1cccc(Cl)c1 96.8, H-H in [H][H] 104.1

COc1ccncc1[N+](=O)[O-] + BrBr → Br + COc1cc(Br)ncc1[N+](=O)[O-]: ΔH -10.7 kcal/mol
  broken: H-C in COc1ccncc1[N+](=O)[O-] 108.0, Br-Br in BrBr 46.0
  formed: H-Br in Br 87.2, C-Br in COc1cc(Br)ncc1[N+](=O)[O-] 77.5

OCc1cc(C2CC2)[nH]n1 + N → NCO + c1cc(C2CC2)[nH]n1: ΔH 7.5 kcal/mol
  broken: C-C in OCc1cc(C2CC2)[nH]n1 105.2, N-H in N 107.2
  formed: C-N in NCO 88.1, C-H in c1cc(C2CC2)[nH]n1 116.8